Conformers, calculated (isolated molecules, atoms numbered as in the SMILES, hydrogens last, ±0.004 eV)

**OC[C@H]1N[C@@H]1c1ccco1**

conformer,shape,relative energy (eV)
1,H11-O1-C2-C3 42°; O1-C2-C3-N4 -33°; N4-C5-C6-C7 141°; hydrogen bond O1-H···N4 2.18 Å,0.000
2,H11-O1-C2-C3 -56°; O1-C2-C3-N4 69°; N4-C5-C6-C7 142°,0.051
3,H11-O1-C2-C3 -57°; O1-C2-C3-N4 71°; N4-C5-C6-C7 -83°,0.101
4,H11-O1-C2-C3 53°; O1-C2-C3-N4 -160°; N4-C5-C6-C7 4°,0.174

**OCC[C@H]1N[C@H]1C(F)(F)F**

conformer,shape,relative energy (eV)
1,H11-O1-C2-C3 39°; O1-C2-C3-C4 -73°; C2-C3-C4-N5 62°; N5-C6-C7-F8 -93°; hydrogen bond O1-H···N5 2.10 Å,0.000
2,H11-O1-C2-C3 -179°; O1-C2-C3-C4 61°; C2-C3-C4-N5 81°; N5-C6-C7-F8 -89°,0.010
3,H11-O1-C2-C3 71°; O1-C2-C3-C4 61°; C2-C3-C4-N5 86°; N5-C6-C7-F8 -89°,0.028
4,H11-O1-C2-C3 67°; O1-C2-C3-C4 -62°; C2-C3-C4-N5 78°; N5-C6-C7-F8 -99°,0.051
5,H11-O1-C2-C3 -78°; O1-C2-C3-C4 56°; C2-C3-C4-N5 18°; N5-C6-C7-F8 -86°,0.053

**OCC[C@H]1N[C@@H]1C(F)(F)F**

conformer,shape,relative energy (eV)
1,H11-O1-C2-C3 -59°; O1-C2-C3-C4 68°; C2-C3-C4-N5 -25°; N5-C6-C7-F8 -37°; hydrogen bond O1-H···N5 2.05 Å,0.000
2,H11-O1-C2-C3 37°; O1-C2-C3-C4 -71°; C2-C3-C4-N5 65°; N5-C6-C7-F8 -38°; hydrogen bond O1-H···N5 2.08 Å,0.029
3,H11-O1-C2-C3 71°; O1-C2-C3-C4 -61°; C2-C3-C4-N5 78°; N5-C6-C7-F8 -161°,0.080
4,H11-O1-C2-C3 -176°; O1-C2-C3-C4 66°; C2-C3-C4-N5 -152°; N5-C6-C7-F8 -157°,0.089
5,H11-O1-C2-C3 174°; O1-C2-C3-C4 61°; C2-C3-C4-N5 -56°; N5-C6-C7-F8 -41°; hydrogen bond N5-H···O1 2.15 Å,0.100

**OCC[C@H]1N[C@H]1C(F)F**

conformer,shape,relative energy (eV)
1,H10-O1-C2-C3 44°; O1-C2-C3-C4 -72°; C2-C3-C4-N5 58°; N5-C6-C7-F8 -92°; hydrogen bond O1-H···N5 2.06 Å,0.000
2,H10-O1-C2-C3 -64°; O1-C2-C3-C4 76°; C2-C3-C4-N5 -157°; N5-C6-C7-F8 -81°,0.060
3,H10-O1-C2-C3 -69°; O1-C2-C3-C4 59°; C2-C3-C4-N5 2°; N5-C6-C7-F8 -91°; hydrogen bond O1-H···N5 2.14 Å,0.061
4,H10-O1-C2-C3 -72°; O1-C2-C3-C4 -61°; C2-C3-C4-N5 -163°; N5-C6-C7-F8 -95°,0.074
5,H10-O1-C2-C3 35°; O1-C2-C3-C4 -71°; C2-C3-C4-N5 64°; N5-C6-C7-F8 154°; hydrogen bond O1-H···N5 2.09 Å,0.115

**OCC[C@H]1N[C@H]1CF**

conformer,shape,relative energy (eV)
1,H9-O1-C2-C3 42°; O1-C2-C3-C4 -72°; C2-C3-C4-N5 59°; N5-C6-C7-F8 -90°; hydrogen bond O1-H···N5 2.05 Å,0.000
2,H9-O1-C2-C3 38°; O1-C2-C3-C4 51°; C2-C3-C4-N5 -173°; N5-C6-C7-F8 143°,0.031
3,H9-O1-C2-C3 174°; O1-C2-C3-C4 -63°; C2-C3-C4-N5 -157°; N5-C6-C7-F8 152°,0.040
4,H9-O1-C2-C3 -174°; O1-C2-C3-C4 -176°; C2-C3-C4-N5 -153°; N5-C6-C7-F8 157°,0.074
5,H9-O1-C2-C3 -67°; O1-C2-C3-C4 -176°; C2-C3-C4-N5 -157°; N5-C6-C7-F8 152°,0.082

**OCC[C@H]1N[C@@H]1CF**

conformer,shape,relative energy (eV)
1,H9-O1-C2-C3 38°; O1-C2-C3-C4 -70°; C2-C3-C4-N5 63°; N5-C6-C7-F8 -40°; hydrogen bond O1-H···N5 2.04 Å,0.000
2,H9-O1-C2-C3 -67°; O1-C2-C3-C4 64°; C2-C3-C4-N5 -158°; N5-C6-C7-F8 -147°,0.037
3,H9-O1-C2-C3 179°; O1-C2-C3-C4 62°; C2-C3-C4-N5 -158°; N5-C6-C7-F8 -39°,0.094
4,H9-O1-C2-C3 -179°; O1-C2-C3-C4 -61°; C2-C3-C4-N5 -152°; N5-C6-C7-F8 76°,0.103
5,H9-O1-C2-C3 67°; O1-C2-C3-C4 180°; C2-C3-C4-N5 81°; N5-C6-C7-F8 -40°,0.109